Calculated bond dissociation enthalpy by substituent (gas phase, 298.15 K, from a machine-learned potential, ±0.5 kcal/mol)

substituent	molecule	product	bond dissociation enthalpy (kcal/mol)
carboxymethyl	CSC(N)CCC(=O)O	CSC(N)[CH]CC(=O)O + [H]	98.6
methoxymethyl	COCCC(N)SC	COC[CH]C(N)SC + [H]	99.6
2-oxopropyl	CSC(N)CCC(C)=O	CSC(N)[CH]CC(C)=O + [H]	98.8
H	CSC(C)N	[CH2]C(N)SC + [H]	101.5
allyl	C=CCCC(N)SC	C=CC[CH]C(N)SC + [H]	98.7
4-aminophenyl	CSC(N)Cc1ccc(N)cc1	CSC(N)[CH]c1ccc(N)cc1 + [H]	89.1